Proton affinities of ClC1CN1, computed (isolated molecules, 298.15 K, from a machine-learned potential, ±0.016 eV)

| ion formed | atom | proton affinity (eV) |
| --- | --- | --- |
| ClC1C[NH2+]1 | N | 9.008 |